**Reaction enthalpies from bond strengths (computed, gas phase, 298.15 K, bond dissociation enthalpies in kcal/mol, machine-learned potential, ±0.4 kcal/mol)**

CC(O)C1CO1 + hydrogen peroxide (OO) -> water (O) + CC(O)(O)C1CO1
Broken: H-C in CC(O)C1CO1 92.0, O-O in hydrogen peroxide (OO) 50.1
Formed: H-O in water (O) 118.6, C-O in CC(O)(O)C1CO1 97.4
ΔH = 142.1 - 216.0 = -73.9 kcal/mol

CCC(=O)Br + methane (C) -> CC(C)C(=O)Br + hydrogen ([H][H])
Broken: C-H in CCC(=O)Br 92.6, C-H in methane (C) 104.7
Formed: C-C in CC(C)C(=O)Br 81.7, H-H in hydrogen ([H][H]) 104.1
ΔH = 197.3 - 185.8 = 11.5 kcal/mol

O=CCC(O)O + water (O) -> OC(O)O + acetaldehyde (CC=O)
Broken: C-C in O=CCC(O)O 84.9, O-H in water (O) 118.6
Formed: C-O in OC(O)O 105.5, C-H in acetaldehyde (CC=O) 95.3
ΔH = 203.5 - 200.8 = 2.7 kcal/mol